Computed vibrations of CCOc1cnoc1C, C6H9NO2 (isolated molecules, harmonic)

Frequencies (harmonic, cm-1): 43, 86, 99, 135, 227, 250, 266, 336, 351, 490, 625, 646, 663, 758, 832, 871, 915, 934, 954, 1016, 1066, 1096, 1142, 1190, 1192, 1242, 1282, 1310, 1402, 1409, 1429, 1444, 1489, 1494, 1498, 1510, 1522, 1534, 1708, 3012, 3051, 3054, 3054, 3120, 3136, 3141, 3149, 3255
Zero-point energy: 92.1 kcal/mol
Entropy at 298.15 K (vibrations below 60 cm^-1 counted as 60): 398.1 J/(mol K)
Rotational constants (GHz): 3.252, 1.063, 0.813